**Conformers of FC(F)(F)O[C@@H]1N[C@@H]2CCNC[C@H]2[C@H]1C(F)(F)F, calculated (gas phase, atoms numbered as in the SMILES, hydrogens last, from a machine-learned potential, ±0.004 eV)**

conformer,shape,ΔE (eV)
1,F1-C2-O5-C6 53°; C2-O5-C6-N7 -89°; C13-C14-C15-F16 177°; N7 on C8 equatorial; C14 on C13 equatorial,0.000
2,F1-C2-O5-C6 -179°; C2-O5-C6-N7 -148°; C13-C14-C15-F16 57°; N7 on C8 equatorial; C14 on C13 equatorial,0.025
3,F1-C2-O5-C6 -178°; C2-O5-C6-N7 -145°; C13-C14-C15-F16 175°; N7 on C8 equatorial; C14 on C13 equatorial,0.101
4,F1-C2-O5-C6 -177°; C2-O5-C6-N7 -142°; C13-C14-C15-F16 175°; N7 on C8 equatorial; C14 on C13 equatorial,0.118
5,F1-C2-O5-C6 -157°; C2-O5-C6-N7 86°; C13-C14-C15-F16 54°; N7 on C8 equatorial; C14 on C13 equatorial,0.296